Calculated geometry (isolated molecules, Å, at the energy minimum)

CCOB(O)[C@@H]([C@@H](CCl)c1nnn[nH]1)[C@](C)(CO)CCN, C11H23BClN5O3:

Rotational constants (GHz): 0.348, 0.216, 0.173

44
CCOB(O)[C@@H]([C@@H](CCl)c1nnn[nH]1)[C@](C)(CO)CCN
C 1.334 1.572 3.428
C 1.635 2.283 2.125
O 0.760 1.884 1.069
B 0.926 0.732 0.369
O 1.966 -0.140 0.618
C -0.082 0.458 -0.830
C 0.640 0.238 -2.191
C 1.715 1.310 -2.357
Cl 2.419 1.298 -3.992
C 1.191 -1.127 -2.419
N 0.833 -1.939 -3.392
N 1.559 -3.076 -3.217
N 2.332 -2.976 -2.190
N 2.122 -1.749 -1.684
C -1.239 -0.543 -0.507
C -0.780 -1.967 -0.174
C -2.153 -0.602 -1.735
O -3.294 -1.396 -1.433
C -2.062 0.032 0.667
C -1.536 -0.267 2.070
N -2.115 0.566 3.122
H 1.961 1.983 4.219
H 1.529 0.500 3.368
H 0.291 1.699 3.708
H 1.490 3.354 2.238
H 2.676 2.133 1.821
H 2.517 0.109 1.363
H -0.588 1.422 -0.961
H -0.078 0.385 -2.997
H 1.285 2.295 -2.199
H 2.540 1.165 -1.663
H 2.518 -1.457 -0.804
H -1.630 -2.541 0.190
H -0.397 -2.485 -1.051
H -0.006 -1.976 0.593
H -2.463 0.415 -2.004
H -1.613 -1.039 -2.577
H -3.640 -1.746 -2.253
H -2.126 1.119 0.548
H -3.080 -0.355 0.597
H -0.454 -0.144 2.119
H -1.727 -1.308 2.329
H -3.096 0.344 3.234
H -2.082 1.538 2.836

O=[N+]([O-])c1ccc(COO)cc1, C7H7NO4:

Rotational constants (GHz): 2.605, 0.452, 0.421

19
O=[N+]([O-])c1ccc(COO)cc1
O 0.610 -0.235 -3.972
N -0.268 -0.651 -3.230
O -1.287 -1.213 -3.601
C -0.083 -0.461 -1.785
C 1.061 0.184 -1.338
C 1.232 0.351 0.028
C 0.275 -0.120 0.929
C 0.469 0.091 2.404
O 0.347 1.456 2.778
O -1.051 1.797 2.605
C -0.864 -0.758 0.445
C -1.054 -0.937 -0.920
H 1.791 0.534 -2.052
H 2.116 0.851 0.400
H -0.233 -0.510 2.982
H 1.487 -0.158 2.704
H -1.009 2.322 1.797
H -1.611 -1.114 1.142
H -1.928 -1.429 -1.315